Acidities (computed, isolated molecules, 298.15 K, machine-learned potential, ±0.6 kcal/mol)

O=C(c1c([N+](=O)[O-])cc(O)c2ccoc12)C(F)(F)F

| ion formed | atom | deprotonation enthalpy (kcal/mol) |
| --- | --- | --- |
| O=C(c1c([N+](=O)[O-])cc([O-])c2ccoc12)C(F)(F)F | O | 316.0 |

O=C(c1c[nH]cn1)N1CCCSC1

| ion formed | atom | deprotonation enthalpy (kcal/mol) |
| --- | --- | --- |
| O=C(c1c[n-]cn1)N1CCCSC1 | N | 336.1 |

O=C(c1cc(NO)c2ccccc2c1)N(c1ccncn1)C(F)F

| ion formed | atom | deprotonation enthalpy (kcal/mol) |
| --- | --- | --- |
| O=C(c1cc([N-]O)c2ccccc2c1)N(c1ccncn1)C(F)F | N | 338.1 |
| O=C(c1cc(N[O-])c2ccccc2c1)N(c1ccncn1)C(F)F | O | 345.0 |

O=C(c1cc[nH]c1)c1cccs1

| ion formed | atom | deprotonation enthalpy (kcal/mol) |
| --- | --- | --- |
| O=C(c1cc[n-]c1)c1cccs1 | N | 340.5 |